# Conformers of ClC[C@H]1[C@H]2[C@@H](C3CC3)[C@@H]12 (calculated, gas phase, atoms numbered as in the SMILES, hydrogens last, ±0.004 eV)

conformer	shape	ΔE (eV)
1	Cl1-C2-C3-C4 -154°; C4-C5-C6-C7 100°	0.000
2	Cl1-C2-C3-C4 87°; C4-C5-C6-C7 102°	0.027
3	Cl1-C2-C3-C4 -154°; C4-C5-C6-C7 1°	0.310